## Computed geometry (gas phase, Å, at the energy minimum)

27
C7H15N3O2
H 1.6419 -2.3923 -1.1934
H -0.2647 0.5627 -2.0204
H -0.1752 0.8629 2.7777
H 2.6045 -0.2107 -0.6384
N -2.3107 0.2585 -1.8416
C -2.4494 0.3678 -0.5804
N 0.1082 1.4534 2.0048
C 2.3790 -2.2102 -0.4028
H 0.8264 -1.1780 1.4361
H -0.2471 -1.3165 -0.7424
H -1.5790 -0.4978 1.1180
H -1.8689 1.9261 1.5523
C 1.3173 0.9095 1.3959
H 2.0837 0.7948 2.1597
C -0.0223 -0.3266 -0.3312
H -0.6956 2.2882 0.2893
H 2.1781 -2.9028 0.4146
H 3.3643 -2.4432 -0.8010
O -3.5306 0.4561 -2.5006
N 2.3842 -0.8505 0.1154
C -0.9777 1.5539 1.0456
O 0.4417 0.5265 -1.3663
H -3.4297 0.6007 -0.1677
H -3.2967 0.3410 -3.4242
C 1.1171 -0.4307 0.6887
C -1.2826 0.2198 0.3430
H 1.6836 1.6377 0.6693
SMILES: CN[C@H]1CNC[C@@H](/C=N/O)[C@H]1O

37
C13H20N2O2
H -4.3683 -0.2823 -2.2894
O -0.4322 -2.2604 -0.5709
C -3.3207 -0.0455 -2.2484
C -0.0227 -0.9892 -0.9920
H 0.7317 -2.8930 -2.7035
C -0.6664 0.2548 1.1497
C 0.5754 2.4185 1.8565
H -3.0209 1.8041 -3.3741
H -0.4102 1.4358 -2.7049
C -2.6096 0.9995 -2.7902
H 0.4018 2.7382 0.8296
H -1.1593 -0.6363 1.5492
C -1.1731 -0.3472 -1.6991
H 1.9016 -1.8235 -3.5101
H 0.9482 0.7098 -0.1845
H -1.4101 0.8092 0.5756
H 1.2660 0.6435 3.9324
C -1.2447 0.8091 -2.4413
C 0.4600 -0.1797 0.2267
H 0.8572 -1.5112 2.9224
H 2.6218 2.3333 2.7917
C 1.2105 0.5841 2.8451
H 0.2041 -2.4650 0.1376
C 1.5304 -0.8276 2.3970
H 2.5449 -1.1079 2.6828
O 1.1215 -1.0555 -1.8202
H 0.1612 -1.4746 -3.6137
H 0.3580 3.2531 2.5198
C -0.1413 1.1160 2.2918
H 2.4842 1.4579 1.2635
N -2.4361 -0.8509 -1.5865
C 1.9450 1.7623 2.1599
N 1.3978 -1.0460 0.9500
H 2.2967 -1.0162 0.4936
C 0.9572 -1.8630 -2.9761
H -0.9241 1.2551 3.0363
H -2.6352 -1.7095 -1.1064
SMILES: CO[C@](O)(c1ccc[nH]1)[C@H]1C[C@@H]2CC[C@@H]2CN1

46
C14H25FN4O2
H -1.9402 4.3195 -3.8834
O -0.8812 0.9110 2.2439
N -2.7791 1.1334 -0.2762
C 0.4467 -1.0594 1.8120
O -1.8433 3.4272 -3.5450
H 0.3534 3.8172 -0.4442
H -1.3571 -2.5527 0.1166
C -2.4678 0.8052 -2.7173
H -0.4687 -1.5335 4.1851
H 3.7953 -1.6050 2.3531
C 3.4603 -1.3994 0.2503
C -1.3474 -1.4597 0.1119
C -0.4895 -0.1811 2.6267
C -1.1536 1.1935 -2.1363
H 0.1165 0.0875 0.0655
C -0.7713 2.5846 -1.7578
H 2.0707 0.3620 1.7365
N -0.8506 -0.6754 3.8377
H 2.2245 0.0602 -0.7579
H -2.2728 1.0940 0.6015
N -1.8656 -1.0265 -1.1778
C -2.1346 0.3813 -1.3101
N -1.0665 3.6521 -2.3986
C 0.0848 -0.9716 0.3300
H 2.5270 -2.6375 1.7519
C 1.0420 -1.7115 -0.6053
H 0.3228 -2.0970 2.1477
H 1.9612 -0.5334 3.2352
H 2.7863 -1.2323 -1.7742
H -3.1991 1.5836 -2.8538
H 0.5426 -1.7633 -1.5720
H -3.7280 0.8170 -0.1277
C 2.3932 -1.0187 -0.7794
F -0.0531 0.5203 -2.6145
H 3.9695 -2.3091 -0.0754
C 2.9438 -1.6302 1.6711
H -2.7005 -1.5459 -1.4122
C 0.1179 2.7639 -0.5680
H 1.1774 -2.7432 -0.2608
H -1.3620 -0.0777 4.4616
H 1.0461 2.2095 -0.7178
H -2.4177 0.0327 -3.4703
H -1.9859 -1.1288 0.9410
H 4.2210 -0.6159 0.2692
H -0.3546 2.3865 0.3377
C 1.8869 -0.6330 2.1499
SMILES: C/C(=N/O)[C@]1(F)C[C@@]1(N)NC[C@@H]1CCCCC[C@H]1C(N)=O

46
C14H25FN4O2
C -2.8220 -1.4795 1.0919
H 2.2693 -2.0465 -1.2291
H 2.7902 -0.4162 -1.5769
H -0.8146 1.8284 -1.9155
C 1.1097 1.0299 -0.1996
H -2.9823 0.3589 -2.7860
C 3.5796 -1.2522 0.2511
H -0.0609 -2.7809 0.0696
H 1.7764 1.5585 1.7777
H 4.9153 -0.1102 1.4706
C -2.8827 -1.0413 -0.3367
C 2.0900 1.7230 0.7464
N -2.5250 -1.7180 -1.3613
C -2.5312 1.5256 -0.9569
H -0.2695 2.6143 0.2729
H -1.9787 -1.0059 1.5969
N -2.8864 2.8173 -0.4352
F -4.4889 0.6152 0.1684
C 2.4564 -1.0737 -0.7709
N -1.1430 1.2719 -1.1345
H 4.4835 -1.4941 -0.3122
N 0.3785 -2.4886 0.9273
H 3.3620 -2.1302 0.8632
H 4.1529 2.0545 1.1500
H 1.3851 1.3388 -1.2174
H 0.0246 -2.9152 1.7670
H -4.3416 1.4669 -2.2287
C 3.8639 -0.0647 1.1824
H -2.7113 -2.5563 1.1600
H -2.5855 2.9040 0.5283
H -1.8739 -3.3823 -1.8686
H 3.8737 1.3833 -0.4378
H -0.7481 1.0377 0.8984
H -3.7299 -1.1690 1.6027
C 1.1264 -0.5040 -0.2450
C -3.4379 0.9252 -1.9890
C 0.7422 -1.1787 1.0620
C -3.4006 0.3171 -0.6230
H 3.2866 -0.1769 2.1007
H 2.0055 2.7959 0.5518
C -0.3100 1.5446 0.0349
H -3.8896 2.9418 -0.4378
O 0.7959 -0.6430 2.1571
H 0.3517 -0.7766 -0.9695
C 3.5570 1.3177 0.6081
O -1.9628 -2.9664 -1.0077
SMILES: C/C(=N\O)[C@]1(F)C[C@]1(N)NC[C@H]1CCCCC[C@H]1C(N)=O

46
C14H25FN4O2
H 2.8103 1.5012 0.1134
C -0.0948 -2.1417 -1.5783
C 1.3650 -2.0230 -1.1222
N 0.5880 2.0415 1.7270
H -0.3365 -3.2060 -1.6253
H 1.5789 -1.0179 -0.7480
H 1.4330 -4.0415 -0.4225
C -2.0748 -0.8727 1.5045
H -2.0928 -1.9931 -0.8178
N -0.7929 2.8457 -2.6227
H -1.7632 2.2965 0.5871
O 1.6209 1.4505 2.4749
C -0.8342 -1.3284 0.7557
C 1.0480 2.5528 0.6491
C -1.3916 2.9119 -0.2159
N -1.9167 0.2448 2.2655
C 1.1654 -2.8152 1.3208
H 1.1648 1.1509 3.2652
H -2.3051 0.4095 -0.7380
H -2.7350 0.5957 2.7323
H -1.8130 -0.1330 -2.3382
H 1.6216 -1.9173 1.7498
F 0.4882 4.3844 -0.7113
N -0.3355 0.8672 -1.1570
H -1.1301 0.8628 2.1255
H 2.6558 3.1075 -0.6384
H -2.0011 3.7496 -0.5169
H -0.0541 -0.5769 0.8937
C -1.4767 -0.0301 -1.2976
H 0.0091 2.6968 -3.2199
H 0.4252 0.5809 -1.7604
H -1.6072 2.4538 -3.0763
H 2.8376 -3.0952 0.0212
C 0.0760 3.1458 -0.3009
C 1.7496 -3.0568 -0.0653
O -3.1240 -1.4920 1.4638
H 2.0073 -2.1749 -1.9922
H 1.4545 -3.6473 1.9665
C -0.6014 2.2622 -1.3294
C 2.4930 2.5335 0.2684
H 3.1043 2.9403 1.0709
C -1.1657 -1.4198 -0.7385
H -0.6597 -2.6802 2.4208
C -0.3511 -2.6517 1.3740
H -0.8544 -3.4919 0.8895
H -0.1845 -1.7793 -2.6065
SMILES: C/C(=N\O)[C@]1(F)C[C@]1(N)NC[C@H]1CCCCC[C@@H]1C(N)=O

26
C11H10BrNO3
H 3.1207 -1.4557 -2.4253
C 0.2453 -0.3085 -0.9977
C -0.6199 -0.5715 -2.0645
C -2.3325 1.8210 3.3884
H -1.0786 1.5078 5.0805
O -1.5179 1.4935 2.3375
C 1.6022 -0.6255 -1.1384
H -1.6668 -0.3173 -1.9704
C 1.1845 -1.4709 -3.3294
H -0.8196 -1.3674 -4.0626
H -0.3225 0.2771 3.4686
H -3.2926 2.1385 3.0126
N 1.6843 -2.0884 -4.5624
C 2.0782 -1.2103 -2.2999
Br 1.0046 2.3531 3.2172
O 2.8733 -2.3668 -4.6147
H -1.2892 0.7384 0.1318
C -2.0435 1.7811 4.6852
C 0.3035 0.3217 1.4081
C -0.1610 -1.1567 -3.2354
C -0.2857 0.9523 2.6152
C -0.3046 0.2975 0.2183
H 2.2976 -0.3949 -0.3442
H -2.8166 2.0660 5.3801
H 1.2760 -0.1259 1.5632
O 0.8807 -2.2883 -5.4617
SMILES: C=CO[C@H](Br)/C=C/c1ccc([N+](=O)[O-])cc1